Deprotonation enthalpies, computed (isolated molecules, 298.15 K, ±0.5 kcal/mol)

**C#CCCON=O**

ion formed: atom, deprotonation enthalpy (kcal/mol)
[C-]#CCCON=O: C, 372.5

**COC(=O)C1CCCC(CO)O1**

COC(=O)[C-]1CCCC(CO)O1: C, 365.4
COC(=O)C1CCCC(C[O-])O1: O, 370.3

**CCC=CC(=O)CC=O**

CCC=CC(=O)[CH-]C=O: C, 336.5